Electron affinities of radicals (computed, isolated molecules, 298.15 K, ±2 kJ/mol):

radical: anion | electron affinity (kJ/mol)
CN(C)c1cccc([NH])n1: CN(C)c1cccc([NH-])n1 | 180.7
CN(C)c1cccc([S])n1: CN(C)c1cccc([S-])n1 | 237.0